# Computed bond lengths and angles (isolated molecules, atoms numbered as in the SMILES, hydrogens last)

## C=Cc1cc(CC)ccc1O

bond,length (Å)
C1=C2,1.339
C2-C3,1.471
C3:C4,1.401
C4:C5,1.388
C5-C6,1.504
C6-C7,1.528
C5:C8,1.397
C8:C9,1.385
C9:C10,1.391
C10-O11,1.362
C10:C3,1.400

angle,value (degrees)
C1-C2-C3,126.7
C2-C3-C4,118.9
C2-C3-C10,123.0
C4-C3-C10,118.1
C3-C4-C5,122.6
C4-C5-C6,121.3
C4-C5-C8,117.7
C6-C5-C8,120.9
C5-C6-C7,112.1
C5-C8-C9,121.1
C8-C9-C10,120.2
C9-C10-O11,116.8
C9-C10-C3,120.2
O11-C10-C3,123.0

## CN[C@@]12CCO[C@H]1NCC[C@H]2C(=O)O

bond,length (Å)
C1-N2,1.456
N2-C3,1.461
C3-C4,1.530
C4-C5,1.547
C5-O6,1.437
O6-C7,1.409
C7-N8,1.429
N8-C9,1.469
C9-C10,1.534
C10-C11,1.530
C11-C12,1.508
C12=O13,1.203
C12-O14,1.353
C7-C3,1.540
C11-C3,1.535

angle,value (degrees)
C1-N2-C3,116.8
N2-C3-C4,113.3
N2-C3-C7,106.5
N2-C3-C11,111.7
C4-C3-C7,98.6
C4-C3-C11,119.2
C7-C3-C11,105.5
C3-C4-C5,101.8
C4-C5-O6,107.4
C5-O6-C7,105.9
O6-C7-N8,112.5
O6-C7-C3,103.5
N8-C7-C3,115.3
C7-N8-C9,107.4

## C[S@@](=O)CC[C@@H](Cl)c1ccc([N+](=O)[O-])cc1

bond,length (Å)
C1-S2,1.795
S2=O3,1.487
S2-C4,1.812
C4-C5,1.525
C5-C6,1.529
C6-Cl7,1.800
C6-C8,1.505
C8:C9,1.394
C9:C10,1.390
C10:C11,1.384
C11-N12,1.469
N12=O13,1.222
N12-O14,1.222
C11:C15,1.388
C15:C16,1.386
C16:C8,1.396

angle,value (degrees)
C1-S2-O3,106.2
C1-S2-C4,98.4
O3-S2-C4,108.0
S2-C4-C5,117.4
C4-C5-C6,114.1
C5-C6-Cl7,107.4
C5-C6-C8,112.8
Cl7-C6-C8,110.4
C6-C8-C9,119.1
C6-C8-C16,121.1
C9-C8-C16,119.7
C8-C9-C10,120.4
C9-C10-C11,118.5
C10-C11-N12,118.9

## C[S@@](=O)CC[C@H](Cl)c1ccc([N+](=O)[O-])cc1

bond,length (Å)
C1-S2,1.793
S2=O3,1.487
S2-C4,1.807
C4-C5,1.525
C5-C6,1.529
C6-Cl7,1.798
C6-C8,1.505
C8:C9,1.394
C9:C10,1.390
C10:C11,1.384
C11-N12,1.469
N12=O13,1.222
N12-O14,1.222
C11:C15,1.388
C15:C16,1.386
C16:C8,1.396

angle,value (degrees)
C1-S2-O3,106.4
C1-S2-C4,96.0
O3-S2-C4,107.2
S2-C4-C5,111.9
C4-C5-C6,113.9
C5-C6-Cl7,107.6
C5-C6-C8,112.8
Cl7-C6-C8,110.5
C6-C8-C9,119.1
C6-C8-C16,121.1
C9-C8-C16,119.7
C8-C9-C10,120.4
C9-C10-C11,118.5
C10-C11-N12,118.8

## CC(C)(C)C=S

bond,length (Å)
C1-C2,1.520
C2-C3,1.533
C2-C4,1.534
C2-C5,1.506
C5=S6,1.615

angle,value (degrees)
C1-C2-C3,110.2
C1-C2-C4,110.2
C1-C2-C5,112.9
C3-C2-C4,109.2
C3-C2-C5,107.1
C4-C2-C5,107.1
C2-C5-S6,127.9

## CN(C)c1ccc2cccc(C=O)c2c1

bond,length (Å)
C1-N2,1.450
N2-C3,1.448
N2-C4,1.384
C4:C5,1.425
C5:C6,1.366
C6:C7,1.415
C7:C8,1.412
C8:C9,1.373
C9:C10,1.405
C10:C11,1.381
C11-C12,1.473
C12=O13,1.214
C11:C14,1.433
C14:C15,1.411
C15:C4,1.389
C14:C7,1.421

angle,value (degrees)
C1-N2-C3,115.7
C1-N2-C4,118.4
C3-N2-C4,117.5
N2-C4-C5,120.0
N2-C4-C15,121.4
C5-C4-C15,118.6
C4-C5-C6,120.7
C5-C6-C7,121.5
C6-C7-C8,121.2
C6-C7-C14,118.3
C8-C7-C14,120.4
C7-C8-C9,121.1
C8-C9-C10,119.0
C9-C10-C11,121.9